**Calculated geometry (gas phase, Å, at the energy minimum)**

35
C10H22N2O
C 0.500 -1.407 -2.359
H 0.426 1.882 3.267
H 1.886 -2.356 0.666
H 0.303 0.900 -0.878
C -0.326 -0.958 -0.008
C -0.223 -3.277 -0.881
N -0.589 1.213 1.032
H -0.257 -3.666 0.138
H 0.330 -3.988 -1.496
C -1.938 1.303 0.506
N -0.099 2.515 1.363
H 1.065 -0.480 -2.449
H -0.508 -1.235 -2.733
C -2.478 -0.103 0.343
H 1.261 0.396 0.534
C 0.462 -1.911 -0.917
H -1.242 -3.211 -1.256
H 0.601 4.292 0.562
H -2.544 1.865 1.214
C 1.887 -2.063 -0.385
H 2.461 -1.142 -0.484
C 0.436 3.267 0.236
C 0.255 0.444 0.120
H -0.360 -1.397 1.000
H 2.409 -2.838 -0.948
C 0.877 2.404 2.429
O -1.652 -0.874 -0.511
H 1.790 1.871 2.127
H 0.982 -2.151 -2.996
H -1.971 1.813 -0.469
H 1.164 3.407 2.742
H -0.286 3.283 -0.577
H -3.465 -0.087 -0.113
H 1.387 2.871 -0.144
H -2.543 -0.582 1.326
SMILES: CN(C)N1CCO[C@@H](C(C)(C)C)C1